# Reaction energies, computed (gas phase, 298.15 K, ±3 kJ/mol)

| reaction | heat of reaction (kJ/mol) | ΔG (kJ/mol) |
| --- | --- | --- |
| [N-]=[N+]=NC=COc1ccccc1 + nitric acid (O[N+](=O)[O-]) -> [N-]=[N+]=NC=COc1ccccc1[N+](=O)[O-] + water (O) | -98.4 | -90.9 |
| [N-]=[N+]=NC=COc1ccccc1 + hydrogen ([H][H]) -> NC=COc1ccccc1 + nitrogen (N#N) | -335.2 | -343.6 |
| ONc1ccco1 + chlorine (ClCl) -> ONc1occc1Cl + hydrogen chloride (Cl) | -111.1 | -109.5 |
| ONc1ccco1 + nitric acid (O[N+](=O)[O-]) -> O=[N+]([O-])c1ccoc1NO + water (O) | -127.6 | -120.5 |
| C=Cc1c[nH]c2cc(C(=O)O)ccc12 + hydrogen bromide (Br) -> O=C(O)c1ccc2c(CCBr)c[nH]c2c1 | -63.0 | -17.9 |
| C=Cc1c[nH]c2cc(C(=O)O)ccc12 + methanol (CO) -> C=Cc1c[nH]c2cc(C(=O)OC)ccc12 + water (O) | -20.2 | -15.0 |
| CSc1nc(F)c[nH]1 + hydrogen peroxide (OO) -> CS(=O)c1nc(F)c[nH]1 + water (O) | -210.0 | -202.8 |
| CSc1nc(F)c[nH]1 + chlorine (ClCl) -> CSc1nc(F)c(Cl)[nH]1 + hydrogen chloride (Cl) | -101.4 | -99.8 |
| CN(C=CN)CCC(=O)O + hydrogen chloride (Cl) -> CN(CCC(=O)O)C(Cl)CN | -48.3 | -8.2 |
| CN(C=CN)CCC(=O)O + hydrogen ([H][H]) -> CN(CCN)CCC(=O)O | -89.1 | -52.9 |
| COC(=O)c1cc(C#N)[nH]n1 + methane (C) -> hydrogen cyanide (C#N) + COC(=O)c1cc(C)[nH]n1 | 16.6 | 12.0 |